Computed reaction enthalpies from bond strengths (isolated molecules, 298.15 K, bond dissociation enthalpies in kcal/mol, ±0.5 kcal/mol)

C=CCC=NCCO + OO -> OCCO + C=CCC=NO
Broken: C-N in C=CCC=NCCO 77.3, O-O in OO 50.1
Formed: C-O in OCCO 95.7, N-O in C=CCC=NO 61.7
ΔH = 127.4 - 157.4 = -30.0 kcal/mol

Nc1ccccc1[N+](=O)[O-] + Cl -> Nc1ccccc1Cl + O=[NH+][O-]
Broken: C-N in Nc1ccccc1[N+](=O)[O-] 76.0, Cl-H in Cl 103.0
Formed: C-Cl in Nc1ccccc1Cl 98.6, N-H in O=[NH+][O-] 70.4
ΔH = 179.0 - 169.0 = 10.0 kcal/mol

COc1cccc(C=CCC#N)c1 + ClCl -> N#CCC=CCl + COc1cccc(Cl)c1
Broken: C-C in COc1cccc(C=CCC#N)c1 117.5, Cl-Cl in ClCl 57.8
Formed: C-Cl in N#CCC=CCl 95.2, C-Cl in COc1cccc(Cl)c1 96.8
ΔH = 175.3 - 192.0 = -16.7 kcal/mol

Cc1cc(S(C)(=O)=O)n[nH]1 + CCl -> C + Cc1[nH]nc(S(C)(=O)=O)c1Cl
Broken: H-C in Cc1cc(S(C)(=O)=O)n[nH]1 122.8, C-Cl in CCl 83.6
Formed: H-C in C 104.7, C-Cl in Cc1[nH]nc(S(C)(=O)=O)c1Cl 101.4
ΔH = 206.4 - 206.1 = 0.3 kcal/mol